# Enthalpies of isomers, calculated (gas phase, 298.15 K)

## C11H20N2O3S (±0.012 eV)

isomer: ΔH relative to the lowest isomer listed (eV)
- CC(=O)[C@@H]1CCCC[C@@H](NS(=O)(=O)C2CC2)N1: 0.011
- CC(=O)[C@@H]1CCCC[C@H](NS(=O)(=O)C2CC2)N1: 0.000

## C6H9F2NO (±0.009 eV)

- CC(=O)C[N@@]1C[C@H]1C(F)F: 0.167
- CC(=O)C[N@@]1C[C@@H]1C(F)F: 0.000

## C14H29NO5SSi (±0.014 eV)

- COC(=O)[C@@H]1[C@H]([Si](C)(C)C)[C@@H](CCO)CCC[C@@H]1S(N)(=O)=O: 0.082
- COC(=O)[C@@H]1[C@@H]([Si](C)(C)C)[C@@H](CCO)CCC[C@@H]1S(N)(=O)=O: 0.077
- COC(=O)[C@@H]1[C@@H]([Si](C)(C)C)[C@H](CCO)CCC[C@H]1S(N)(=O)=O: 0.031
- COC(=O)[C@@H]1[C@@H]([Si](C)(C)C)[C@@H](CCO)CCC[C@H]1S(N)(=O)=O: 0.000

## C13H9N3O3 (±0.04 eV)

- C#Cc1ncc(/C=N/c2cocc2/C=C/C(N)=O)o1: 2.383
- NC(=O)c1cccc(C(=O)c2cccnn2)c1C=O: 0.000

## C11H20OSi (±0.01 eV)

- C=CO[C@@H](/C=C/C1CC1)[Si](C)(C)C: 0.049
- C=CO[C@@H](/C=C\C1CC1)[Si](C)(C)C: 0.000

## C13H12F2N2O2 (±0.013 eV)

- OCCc1ccc(/N=C\c2cc(C(F)F)co2)nc1: 0.192
- OCCc1ccc(/N=C/c2cc(C(F)F)co2)nc1: 0.000

## C5H7ClO2 (±0.016 eV)

- O=C[C@@H](CCl)[C@@H]1CO1: 1.329
- COCC(=O)/C=C/Cl: 1.103
- CC(=O)C[C@@H]1O[C@@H]1Cl: 0.911
- CC(=O)[C@@H](O)/C=C\Cl: 0.410
- C=CCOC(=O)CCl: 0.346
- C=CCC(=O)OCCl: 0.218
- COC(=O)C/C=C\Cl: 0.141
- CC(=O)C[C@@H](Cl)C=O: 0.000

## C10H19NO2 (±0.02 eV)

- ON[C@@H]1CCCC[C@H]2OCC[C@@H]2C1: 2.782
- CCO[C@@H]1NCC[C@@H]2OCCC[C@H]21: 1.283
- COC(=O)[C@@H]1CCC[C@@H](C)CNC1: 1.015
- COC(=O)[C@H]1CC[C@H](N(C)C)CC1: 0.924
- COC(=O)[C@@H]1CCCC[C@H]1N(C)C: 0.874
- CN(C)/C(O)=C/C(=O)CC(C)(C)C: 0.619
- COC(=O)[C@@H]1CCCN[C@@H]1C(C)C: 0.553
- CC(=O)CCN(C=O)CC(C)(C)C: 0.509
- CC(=O)CC(=O)N(C)CC(C)(C)C: 0.431
- CC(=O)NC[C@@H](CC=O)C(C)(C)C: 0.422
- COC(=O)N1CCC(C(C)C)CC1: 0.240
- CC[C@@H]1C[C@H](NC(C)=O)CC[C@@H]1O: 0.000